# Computed bonds broken and formed (isolated molecules, 298.15 K, bond dissociation enthalpies in kcal/mol, ±0.5 kcal/mol)

COC(COC(C)=O)OC + BrBr -> Br + COC(Br)(COC(C)=O)OC
Broken: H-C in COC(COC(C)=O)OC 95.3, Br-Br in BrBr 46.0
Formed: H-Br in Br 87.2, C-Br in COC(Br)(COC(C)=O)OC 69.0
ΔH = 141.3 - 156.2 = -14.9 kcal/mol